Calculated forces (±0.009 eV/Å), one bond to hydrogen stretched or pressed. Atoms in the order of the SMILES, hydrogens last

| molecule | bond | relaxed length (Å) | length (Å) | force on H, away from its neighbour (eV/Å) | energy above the relaxed shape (eV) |
| --- | --- | --- | --- | --- | --- |
| C=C[C@@H](N/C=C/SC)c1ccc(Cl)cc1 | N4–H20 | 1.005 | 0.885 | 8.212 | 0.435 |
| O=[N+]([O-])c1ccc(/C=C/CC2CCC2)cc1 | C12–H25 | 1.091 | 1.310 | -3.851 | 0.517 |
| CC#CCOC(=O)/C=C\CC#N | C4–H17 | 1.089 | 1.307 | -3.904 | 0.523 |